# Heats of reaction, calculated (isolated molecules, 298.15 K, ±4 kJ/mol)

| reaction | reaction enthalpy (kJ/mol) | ΔG (kJ/mol) |
| --- | --- | --- |
| CC(=O)Nc1cc(N)cc(-c2ccccc2)c1 + O[N+](=O)[O-] -> CC(=O)Nc1cc(-c2ccccc2)cc(N)c1[N+](=O)[O-] + O | -129 | -119 |
| CC(=O)Nc1cc(N)cc(-c2ccccc2)c1 + ClCl -> Nc1cc(NC(=O)CCl)cc(-c2ccccc2)c1 + Cl | -114 | -108 |
| CC(=O)Nc1cc(N)cc(-c2ccccc2)c1 + C -> CC + Nc1cc(NC=O)cc(-c2ccccc2)c1 | 36 | 35 |
| CC(=O)Nc1cc(N)cc(-c2ccccc2)c1 + ClCl -> CC(=O)Nc1cc(-c2ccccc2)cc(N)c1Cl + Cl | -127 | -124 |